# Computed proton affinities (isolated molecules, 298.15 K, ±2 kJ/mol)

## CC(=O)C1CCCC(Cc2ccccc2)N1

| ion formed | atom | proton affinity (kJ/mol) |
| --- | --- | --- |
| CC(=O)C1CCCC(Cc2ccccc2)[NH2+]1 | N | 982 |

## CC(=O)C1CCCC(N(C)C)N1

| ion formed | atom | proton affinity (kJ/mol) |
| --- | --- | --- |
| CC(=O)C1CCCC([NH+](C)C)N1 | N | 1007 |
| CC(=O)C1CCCC(N(C)C)[NH2+]1 | N | 973 |

## CC(=O)C1CCCC(N)N1

| ion formed | atom | proton affinity (kJ/mol) |
| --- | --- | --- |
| CC(=O)C1CCCC(N)[NH2+]1 | N | 971 |
| CC(=O)C1CCCC([NH3+])N1 | N | 965 |

## CC(=O)C1CCCC(O)N1

| ion formed | atom | proton affinity (kJ/mol) |
| --- | --- | --- |
| CC(=O)C1CCCC(O)[NH2+]1 | N | 944 |
| CC(=[OH+])C1CCCC(O)N1 | O | 872 |

## CC(=O)C1CCCC(S(C)(=O)=O)N1

| ion formed | atom | proton affinity (kJ/mol) |
| --- | --- | --- |
| CC(=O)C1CCCC(S(C)(=O)=O)[NH2+]1 | N | 925 |
| CC(=[OH+])C1CCCC(S(C)(=O)=O)N1 | O | 889 |

## CC(=O)C1CCCC(S)N1

| ion formed | atom | proton affinity (kJ/mol) |
| --- | --- | --- |
| CC(=O)C1CCCC(S)[NH2+]1 | N | 945 |